## Reaction enthalpies from bond strengths (computed, gas phase, 298.15 K, bond dissociation enthalpies in kJ/mol, machine-learned potential, ±3 kJ/mol)

FC(F)(F)c1ccc2ccc(Br)nc2c1 + chloromethane, CCl → CC(F)(F)F + Clc1ccc2ccc(Br)nc2c1; broken C-C in FC(F)(F)c1ccc2ccc(Br)nc2c1 460.2, C-Cl in chloromethane, CCl 349.7; formed C-C in CC(F)(F)F 430.4, C-Cl in Clc1ccc2ccc(Br)nc2c1 404.3; ΔH 809.9 - 834.7 = -24.8 kJ/mol

Fc1ccc2ccc(Cc3ccccc3)nc2c1 + water, O → Oc1ccc2ccc(F)cc2n1 + toluene, Cc1ccccc1; broken C-C in Fc1ccc2ccc(Cc3ccccc3)nc2c1 364.2, O-H in water, O 496.4; formed C-O in Oc1ccc2ccc(F)cc2n1 482.4, C-H in toluene, Cc1ccccc1 374.7; ΔH 860.6 - 857.1 = 3.5 kJ/mol